Distorted molecules, computed positions (Å) and forces (kJ/mol/Å, ±0.9). Atoms in the order of the SMILES, hydrogens last

O=C1N[C@H](CCl)[C@H]1c1ccc(Cl)cc1

Energy above the relaxed shape: 30.6 kJ/mol

atom x y z Fx Fy Fz
O1 2.302 1.654 1.337 109.5 1.9 -9.7
C2 1.150 1.379 1.319 -217.3 12.0 39.2
N3 0.011 2.144 1.587 113.9 -2.3 2.6
C4 -0.932 1.118 1.256 -130.4 -65.1 -1.3
C5 -1.843 0.746 2.434 -22.7 60.2 -125.4
Cl6 -2.849 -0.654 2.016 1.5 -21.9 2.2
C7 0.216 0.138 1.031 214.7 80.2 -146.7
C8 0.466 -0.425 -0.381 -291.7 -15.2 197.4
C9 1.668 -0.434 -0.976 265.4 32.3 -46.1
C10 1.860 -0.997 -2.247 58.5 22.1 -7.0
C11 0.790 -1.552 -2.896 -126.7 -29.3 77.5
Cl12 0.950 -2.266 -4.449 10.8 -6.4 -27.4
C13 -0.481 -1.612 -2.254 74.9 43.0 -36.7
C14 -0.646 -1.027 -1.000 65.1 -46.2 -129.7
H15 -0.092 3.134 1.688 -7.0 29.6 0.5
H16 -1.518 1.325 0.342 13.9 -15.7 39.4
H17 -2.542 1.553 2.618 3.8 12.2 27.9
H18 -1.247 0.526 3.291 24.3 -18.3 59.4
H19 0.377 -0.586 1.801 -27.6 -63.7 39.6
H20 2.551 -0.006 -0.463 -70.5 -23.6 -34.4
H21 2.844 -0.988 -2.722 -36.5 2.7 22.0
H22 -1.292 -2.068 -2.802 -10.0 -2.3 17.0
H23 -1.623 -1.076 -0.562 -16.1 13.8 39.8

S/N=C/C=C\Br

Energy above the relaxed shape: 264.3 kJ/mol

atom x y z Fx Fy Fz
S1 -1.912 0.831 -2.121 66.4 -25.0 63.1
N2 -1.446 0.269 -0.593 -1200.9 127.2 -225.1
C3 -0.405 0.078 -0.169 1261.1 166.5 -609.7
C4 0.276 -0.327 0.892 -11.0 -185.8 524.5
C5 1.550 -0.507 1.253 8.1 24.3 -70.5
Br6 3.025 -0.170 0.134 -7.0 -2.3 7.7
H7 -3.221 0.790 -1.865 0.6 -1.2 3.3
H8 0.565 0.388 -1.154 -141.1 -63.9 197.5
H9 -0.492 -0.555 1.620 35.8 -41.6 112.7
H10 1.838 -0.867 2.227 -12.0 1.9 -3.5

NCOP(=O)(O)O

Energy above the relaxed shape: 735.6 kJ/mol

atom x y z Fx Fy Fz
N1 1.691 0.357 -0.453 -1309.2 -828.7 -1400.5
C2 0.936 -0.881 -0.059 240.1 -221.5 -113.6
O3 -0.117 -0.605 0.806 202.0 -130.4 132.5
P4 -1.138 0.250 0.102 -1132.1 -680.0 124.1
O5 -1.882 -0.427 -0.994 214.0 132.2 -16.0
O6 -2.354 0.239 1.318 1186.0 748.3 -32.5
O7 -0.588 1.576 0.070 -2711.5 124.1 1677.7
H8 1.993 0.208 -1.467 -19.6 65.6 235.3
H9 2.232 0.651 0.063 1230.3 603.2 1137.7
H10 0.497 -1.459 -1.018 115.7 155.9 189.0
H11 1.593 -1.620 0.522 -81.5 104.2 -90.8
H12 -3.051 -0.209 1.312 -831.1 -583.9 -117.8
H13 0.009 1.670 -0.294 2896.8 510.9 -1725.1

CC#C/C=N\CC(F)F

Energy above the relaxed shape: 94.9 kJ/mol

atom x y z Fx Fy Fz
C1 0.883 2.870 1.449 0.3 -0.5 -1.5
C2 0.239 2.017 0.459 -0.3 -2.1 -1.6
C3 -0.289 1.298 -0.357 -2.5 0.4 1.2
C4 -0.920 0.480 -1.354 3.9 12.3 6.0
N5 -1.098 -0.783 -1.304 -10.0 -33.7 30.5
C6 -0.629 -1.500 -0.137 -282.9 -88.1 151.2
C7 0.125 -2.721 -0.596 -35.1 -24.0 18.8
F8 1.306 -2.354 -1.155 -1.7 8.7 3.9
F9 0.417 -3.500 0.479 6.2 0.5 -4.2
H10 1.595 2.298 2.041 0.2 -0.3 0.7
H11 0.142 3.296 2.121 -0.8 0.5 1.0
H12 1.414 3.686 0.963 0.0 0.4 -0.2
H13 -1.281 0.993 -2.239 2.0 -1.2 -0.8
H14 0.016 -0.916 0.524 -22.6 -5.2 15.3
H15 -1.759 -1.948 0.594 342.5 130.9 -219.6
H16 -0.422 -3.317 -1.322 0.7 1.2 -0.6

COC(=O)/C=C/COc1ccccc1

Energy above the relaxed shape: 163.4 kJ/mol

atom x y z Fx Fy Fz
C1 -4.008 1.949 3.422 326.9 -128.8 98.9
O2 -2.810 1.733 2.555 -147.3 -101.1 -18.4
C3 -2.841 0.476 2.014 10.9 -44.3 74.8
O4 -3.667 -0.358 2.344 44.9 72.2 -58.6
C5 -1.667 0.199 1.119 50.6 386.7 165.5
C6 -1.509 -0.978 0.584 436.6 314.3 -138.0
C7 -0.336 -1.273 -0.291 -55.5 -44.4 -125.7
O8 0.530 -0.166 -0.387 25.3 98.8 50.9
C9 1.651 -0.256 -1.171 -131.8 -217.6 5.7
C10 2.542 0.796 -1.273 -565.3 348.6 494.8
C11 3.611 0.811 -1.962 669.1 -39.5 -424.7
C12 4.022 -0.396 -2.692 -251.8 31.6 90.7
C13 3.116 -1.464 -2.669 -57.2 83.4 93.4
C14 1.884 -1.407 -1.859 323.8 5.9 -201.6
H15 -4.890 1.864 2.906 -181.0 -33.3 -132.4
H16 -3.835 2.918 3.766 1.1 146.7 56.3
H17 -3.957 1.235 4.267 -16.0 38.5 -60.8
H18 -0.910 1.088 1.071 -138.6 -199.9 -15.9
H19 -2.217 -1.636 0.649 -372.1 -385.8 50.1
H20 0.178 -2.165 0.099 3.2 15.7 -33.3
H21 -0.779 -1.479 -1.321 69.2 -13.6 98.9
H22 2.177 1.730 -0.664 90.7 -159.9 -120.0
H23 4.284 1.731 -2.047 -109.5 -136.2 28.3
H24 4.857 -0.472 -3.344 64.5 29.0 -14.0
H25 3.340 -2.335 -3.277 -18.4 -0.8 23.9
H26 1.274 -2.263 -1.866 -71.8 -66.2 11.3

C=CCCC[C@H](Br)c1ccco1

Energy above the relaxed shape: 975.1 kJ/mol

atom x y z Fx Fy Fz
C1 -2.892 -1.228 -1.110 -521.8 -1035.1 537.5
C2 -2.193 -0.535 -1.823 425.0 768.5 -374.8
C3 -0.655 -0.165 -1.761 -203.4 -653.7 147.7
C4 -0.313 1.097 -0.938 470.9 -253.4 -949.8
C5 -0.792 1.237 0.326 427.5 781.5 128.6
C6 -0.310 0.262 1.097 -86.9 -451.0 598.2
Br7 -1.034 0.692 3.087 -57.9 -12.2 -11.4
C8 0.957 -0.002 1.461 1118.3 -243.4 -74.7
C9 1.880 -1.294 1.373 533.2 1757.7 210.5
C10 3.270 -0.721 1.225 -817.7 589.1 244.0
C11 3.239 0.777 1.480 -328.6 -646.0 -153.5
O12 1.941 1.050 1.450 -350.5 77.0 85.7
H13 -4.110 -1.417 -1.183 329.8 89.5 24.6
H14 -2.305 -2.177 -0.704 -144.5 163.1 30.1
H15 -2.928 0.140 -2.195 44.5 167.4 -164.6
H16 -0.332 -0.447 -2.779 63.5 154.9 31.6
H17 -0.308 -1.278 -1.236 -31.3 286.8 -80.4
H18 -0.637 1.728 -1.677 -175.2 273.5 -96.9
H19 0.788 1.230 -1.358 -114.9 -24.6 243.0
H20 -1.749 1.296 0.323 -606.4 49.4 25.3
H21 -0.306 2.336 0.655 -152.7 -258.2 -26.3
H22 -0.628 -0.743 0.946 -146.0 -54.7 -28.6
H23 1.495 -2.053 1.173 -506.5 -1177.3 -272.5
H24 4.079 -1.176 1.132 655.0 -416.6 -71.0
H25 3.730 1.688 1.390 176.8 68.1 -2.0